Calculated reaction energies (isolated molecules, 298.15 K, from a machine-learned potential, ±0.6 kcal/mol)

| reaction | type | heat of reaction (kcal/mol) | ΔG (kcal/mol) |
| --- | --- | --- | --- |
| CC(=O)OO (peracetic acid) + C[N+](=O)[O-] (nitromethane) -> O=C(C[N+](=O)[O-])OO + C (methane) | reverse of the exchange of groups with methane | 6.0 | 8.9 |
| CC(=O)O (acetic acid) + CCC(=O)OO -> O=C(O)CCC(=O)OO + C (methane) | reverse of the exchange of groups with methane | -2.4 | 0.5 |